Conformers, computed (isolated molecules, atoms numbered as in the SMILES, hydrogens last, ±0.1 kcal/mol)

**NC(=O)c1nonc1[N+](=O)[O-]**

| conformer | shape | energy above the lowest (kcal/mol) |
| --- | --- | --- |
| 1 | H12-N1-C2-O3 3°; N1-C2-C4-N5 11°; N7-C8-N9-O10 -107° | 0.00 |
| 2 | H12-N1-C2-O3 2°; N1-C2-C4-N5 -156°; N7-C8-N9-O10 -33°; hydrogen bond N1-H···O11 1.95 Å | 2.22 |

**COC(=O)c1ccc2ccc(N)nc2c1**

| conformer | shape | energy above the lowest (kcal/mol) |
| --- | --- | --- |
| 1 | C1-O2-C3-O4 0°; O2-C3-C5-C6 -180°; C10-C11-N12-H23 -166° | 0.00 |
| 2 | C1-O2-C3-O4 -1°; O2-C3-C5-C6 -1°; C10-C11-N12-H23 -29° | 0.37 |